A relaxed molecule: calculated positions (Å); atoms in the order of the SMILES, hydrogens last

26
C10H14O2
C -3.301 -1.850 -0.431
C -1.975 -1.780 -0.322
C -1.136 -0.670 -0.874
C -0.401 0.086 0.224
C -1.326 0.788 1.211
O -0.547 1.855 1.781
C 0.486 2.161 0.961
O 1.273 3.027 1.212
C 0.456 1.251 -0.256
C 1.851 0.924 -0.783
C 2.698 0.200 0.215
C 3.182 -1.028 0.034
H -3.858 -2.670 0.000
H -3.862 -1.093 -0.963
H -1.446 -2.559 0.219
H -1.765 0.025 -1.436
H -0.399 -1.078 -1.571
H 0.239 -0.607 0.777
H -2.193 1.220 0.706
H -1.668 0.158 2.027
H -0.095 1.803 -1.026
H 2.331 1.867 -1.051
H 1.761 0.328 -1.693
H 2.917 0.731 1.136
H 2.985 -1.579 -0.878
H 3.795 -1.510 0.782

Bonds of each atom but hydrogen, with their lengths:
C1: C2 1.332, H13 1.081, H14 1.082
C2: C1 1.332, C3 1.497, H15 1.086
C3: C2 1.497, C4 1.522, H16 1.093, H17 1.093
C4: C3 1.522, C5 1.524, C9 1.524, H18 1.093
C5: C4 1.524, O6 1.439, H19 1.092, H20 1.086
O6: C5 1.439, C7 1.354
C7: O6 1.354, O8 1.197, C9 1.520
O8: C7 1.197
C9: C4 1.524, C7 1.520, C10 1.527, H21 1.096
C10: C9 1.527, C11 1.496, H22 1.092, H23 1.092
C11: C10 1.496, C12 1.332, H24 1.085
C12: C11 1.332, H25 1.084, H26 1.081

Double bonds: C1=C2, C7=O8, C11=C12

SMILES: C=CC[C@@H]1COC(=O)[C@H]1CC=C